## Computed enthalpies of homolysis (isolated molecules, 298.15 K, from a machine-learned potential, ±1.9 kJ/mol)

### O=Cc1cc(Cl)on1

bond	radicals formed	enthalpy of homolysis (kJ/mol)
C-H	O=[C]c1cc(Cl)on1 + hydrogen atom ([H])	390
C-Cl	O=Cc1c[c]on1 + chlorine atom ([Cl])	417
C-C	formyl radical ([CH]=O) + Clc1c[c]no1	420
C-H	O=Cc1[c]c(Cl)on1 + hydrogen atom ([H])	519

### O=Cc1cc(F)on1

bond	radicals formed	enthalpy of homolysis (kJ/mol)
C-H	O=[C]c1cc(F)on1 + hydrogen atom ([H])	390
C-C	formyl radical ([CH]=O) + Fc1c[c]no1	419
C-H	O=Cc1[c]c(F)on1 + hydrogen atom ([H])	521
C-F	O=Cc1c[c]on1 + fluorine atom ([F])	541

### O=Cc1ccno1

bond	radicals formed	enthalpy of homolysis (kJ/mol)
C-H	O=[C]c1ccno1 + hydrogen atom ([H])	387
C-C	formyl radical ([CH]=O) + [c]1ccno1	428
C-H	O=Cc1c[c]no1 + hydrogen atom ([H])	493
C-H	O=Cc1[c]cno1 + hydrogen atom ([H])	513

### O=[N+]([O-])c1cc(Br)on1

bond	radicals formed	enthalpy of homolysis (kJ/mol)
C-N	O=[N+][O-] + Brc1c[c]no1	283
C-Br	O=[N+]([O-])c1c[c]on1 + bromine atom ([Br])	354
C-H	O=[N+]([O-])c1[c]c(Br)on1 + hydrogen atom ([H])	522